A distorted molecule, computed forces (kcal/mol/Å, ±0.2) and positions (Å). Atoms in the order of the SMILES, hydrogens last

CO/C(CC(=O)O)=N\C[SiH3]:

Energy above the relaxed shape: 23.9 kcal/mol

21
forces, positions
C -0.5 -186.0 14.5 -0.218 -1.379 -2.017
O 2.1 37.3 2.8 0.156 -1.226 -0.692
C 6.7 9.6 23.0 0.294 0.079 -0.373
C 0.3 2.9 -0.5 0.079 1.108 -1.446
C 0.4 0.5 2.4 0.220 2.595 -1.102
O 0.0 -0.4 -0.2 0.029 3.407 -1.968
O -0.2 0.3 -1.1 0.549 2.924 0.136
N 0.1 2.5 0.8 0.608 0.412 0.812
C 0.1 -0.4 -1.6 0.787 -0.613 1.829
Si -0.3 0.0 0.9 -0.859 -0.976 2.673
H 30.1 26.6 -26.0 0.505 -1.253 -2.749
H -38.2 28.3 -6.8 -1.210 -1.213 -2.265
H -0.9 76.6 -9.1 -0.247 -2.680 -2.015
H -0.6 1.0 0.6 0.771 0.929 -2.270
H 0.8 1.1 0.3 -0.919 0.996 -1.872
H 0.0 -0.1 0.4 0.645 2.082 0.658
H 0.1 -0.1 0.0 1.487 -0.232 2.572
H -0.1 0.4 0.3 1.198 -1.537 1.415
H 0.0 0.0 -0.2 -1.840 -1.419 1.665
H 0.1 -0.2 -0.1 -1.356 0.248 3.329
H -0.1 0.2 -0.2 -0.669 -2.036 3.683